Computed enthalpies of homolysis of CC(C)(C)CC(C=O)Oc1ccccc1 (isolated molecules, 298.15 K, ±3 kJ/mol):

bond	radicals formed	enthalpy of homolysis (kJ/mol)
C-C	[CH3] (methyl radical) + C[C](C)CC(C=O)Oc1ccccc1	358
C-C	C[C](C)C (tert-butyl radical) + [CH2]C(C=O)Oc1ccccc1	361
C-C	[CH2]C(C)(C)C + O=C[CH]Oc1ccccc1	317
C-C	CC(C)(C)C[CH]Oc1ccccc1 + [CH]=O (formyl radical)	325
C-O	CC(C)(C)C[CH]C=O + [O]c1ccccc1 (phenoxy radical)	232
C-O	CC(C)(C)CC([O])C=O + [c]1ccccc1 (phenyl radical)	421
C-H	[CH2]C(C)(C)CC(C=O)Oc1ccccc1 + [H] (hydrogen atom)	430
C-H	CC(C)(C)[CH]C(C=O)Oc1ccccc1 + [H] (hydrogen atom)	417
C-H	CC(C)(C)C[C](C=O)Oc1ccccc1 + [H] (hydrogen atom)	344
C-H	CC(C)(C)CC([C]=O)Oc1ccccc1 + [H] (hydrogen atom)	376
C-H	CC(C)(C)CC(C=O)Oc1[c]cccc1 + [H] (hydrogen atom)	474
C-H	CC(C)(C)CC(C=O)Oc1c[c]ccc1 + [H] (hydrogen atom)	471
C-H	CC(C)(C)CC(C=O)Oc1cc[c]cc1 + [H] (hydrogen atom)	476